## Conformers (computed, isolated molecules, atoms numbered as in the SMILES, hydrogens last, ±0.1 kcal/mol)

### CCC=C=CC=O

conformer: shape, relative energy (kcal/mol)
1: C1-C2-C3-C4 -2°; C4-C5-C6-O7 -179°, 0.00
2: C1-C2-C3-C4 -119°; C4-C5-C6-O7 -180°, 0.37
3: C1-C2-C3-C4 117°; C4-C5-C6-O7 180°, 0.39

### CCC=C=CCN

1: C1-C2-C3-C4 -2°; C4-C5-C6-N7 -3°; C5-C6-N7-H17 -57°, 0.00
2: C1-C2-C3-C4 117°; C4-C5-C6-N7 -123°; C5-C6-N7-H17 66°, 0.93
3: C1-C2-C3-C4 -118°; C4-C5-C6-N7 124°; C5-C6-N7-H17 -66°, 0.95
4: C1-C2-C3-C4 56°; C4-C5-C6-N7 -124°; C5-C6-N7-H17 67°, 2.41

### CCC=C=CCc1ccccc1

1: C1-C2-C3-C4 1°; C4-C5-C6-C7 119°; C5-C6-C7-C8 -84°, 0.00
2: C1-C2-C3-C4 118°; C4-C5-C6-C7 117°; C5-C6-C7-C8 -71°, 0.41
3: C1-C2-C3-C4 117°; C4-C5-C6-C7 114°; C5-C6-C7-C8 105°, 0.42
4: C1-C2-C3-C4 120°; C4-C5-C6-C7 -119°; C5-C6-C7-C8 72°, 0.54
5: C1-C2-C3-C4 -119°; C4-C5-C6-C7 115°; C5-C6-C7-C8 -84°, 0.54

### CCC=C=CP(C)C

1: C1-C2-C3-C4 0°; C4-C5-P6-C7 -114°, 0.00
2: C1-C2-C3-C4 117°; C4-C5-P6-C7 116°, 0.27
3: C1-C2-C3-C4 -120°; C4-C5-P6-C7 -112°, 0.46
4: C1-C2-C3-C4 118°; C4-C5-P6-C7 68°, 2.14

### CCC=C=CSC

1: C1-C2-C3-C4 0°; C4-C5-S6-C7 0°, 0.00
2: C1-C2-C3-C4 -116°; C4-C5-S6-C7 -1°, 0.38
3: C1-C2-C3-C4 117°; C4-C5-S6-C7 -1°, 0.49

### CCC=C=C[SiH3]

1: C1-C2-C3-C4 2°, 0.00
2: C1-C2-C3-C4 116°, 0.27
3: C1-C2-C3-C4 119°, 0.32